Bond lengths and angles, computed (gas phase, atoms numbered as in the SMILES, hydrogens last)

C#CC/C(=C/C=C)C(=O)c1ccccc1:

bond: length (Å)
C1#C2: 1.205
C2-C3: 1.458
C3-C4: 1.513
C4=C5: 1.344
C5-C6: 1.454
C6=C7: 1.339
C4-C8: 1.497
C8=O9: 1.219
C8-C10: 1.491
C10:C11: 1.397
C11:C12: 1.387
C12:C13: 1.393
C13:C14: 1.390
C14:C15: 1.390
C15:C10: 1.395
C1-H16: 1.061
C3-H17: 1.092
C3-H18: 1.093
C5-H19: 1.085
C6-H20: 1.082
C7-H21: 1.082
C7-H22: 1.080
C11-H23: 1.081
C12-H24: 1.081
C13-H25: 1.081
C14-H26: 1.081
C15-H27: 1.081

angle: value (degrees)
C1-C2-C3: 179.6
C2-C3-C4: 114.6
C3-C4-C5: 123.2
C3-C4-C8: 112.4
C5-C4-C8: 124.1
C4-C5-C6: 126.8
C5-C6-C7: 121.9
C4-C8-O9: 119.0
C4-C8-C10: 120.4
O9-C8-C10: 120.5
C8-C10-C11: 118.3
C8-C10-C15: 121.9
C11-C10-C15: 119.7
C10-C11-C12: 120.1

C#CC/C(=C\C=C)C(N)=O:

bond: length (Å)
C1#C2: 1.205
C2-C3: 1.465
C3-C4: 1.511
C4=C5: 1.344
C5-C6: 1.449
C6=C7: 1.340
C4-C8: 1.500
C8-N9: 1.367
C8=O10: 1.217
C1-H11: 1.062
C3-H12: 1.092
C3-H13: 1.088
C5-H14: 1.084
C6-H15: 1.082
C7-H16: 1.082
C7-H17: 1.080
N9-H18: 1.005
N9-H19: 1.006

angle: value (degrees)
C1-C2-C3: 178.1
C2-C3-C4: 113.3
C3-C4-C5: 124.0
C3-C4-C8: 119.3
C5-C4-C8: 116.7
C4-C5-C6: 127.0
C5-C6-C7: 122.0
C4-C8-N9: 115.7
C4-C8-O10: 122.4
N9-C8-O10: 121.9

C#CCC(=O)/C(=C/C=C)C(=C)C:

bond: length (Å)
C1#C2: 1.205
C2-C3: 1.460
C3-C4: 1.528
C4=O5: 1.212
C4-C6: 1.495
C6=C7: 1.348
C7-C8: 1.448
C8=C9: 1.340
C6-C10: 1.486
C10=C11: 1.334
C10-C12: 1.503
C1-H13: 1.062
C3-H14: 1.088
C3-H15: 1.091
C7-H16: 1.085
C8-H17: 1.083
C9-H18: 1.080
C9-H19: 1.082
C11-H20: 1.080
C11-H21: 1.082
C12-H22: 1.091
C12-H23: 1.088
C12-H24: 1.092

angle: value (degrees)
C1-C2-C3: 178.2
C2-C3-C4: 110.2
C3-C4-O5: 120.1
C3-C4-C6: 117.4
O5-C4-C6: 122.5
C4-C6-C7: 117.3
C4-C6-C10: 119.2
C7-C6-C10: 123.4
C6-C7-C8: 125.3
C7-C8-C9: 122.2
C6-C10-C11: 121.6
C6-C10-C12: 115.7
C11-C10-C12: 122.7

C#CCC(=O)/C(=C/C=C)CCl:

bond: length (Å)
C1#C2: 1.205
C2-C3: 1.460
C3-C4: 1.529
C4=O5: 1.213
C4-C6: 1.484
C6=C7: 1.349
C7-C8: 1.448
C8=C9: 1.340
C6-C10: 1.494
C10-Cl11: 1.797
C1-H12: 1.062
C3-H13: 1.088
C3-H14: 1.091
C7-H15: 1.083
C8-H16: 1.082
C9-H17: 1.082
C9-H18: 1.079
C10-H19: 1.084
C10-H20: 1.084

angle: value (degrees)
C1-C2-C3: 178.7
C2-C3-C4: 112.4
C3-C4-O5: 119.4
C3-C4-C6: 119.7
O5-C4-C6: 120.9
C4-C6-C7: 121.5
C4-C6-C10: 115.6
C7-C6-C10: 122.9
C6-C7-C8: 125.4
C7-C8-C9: 121.7
C6-C10-Cl11: 111.0

C#CCC(=O)/C(=C\C=C)CCl:

bond: length (Å)
C1#C2: 1.205
C2-C3: 1.460
C3-C4: 1.529
C4=O5: 1.211
C4-C6: 1.492
C6=C7: 1.350
C7-C8: 1.450
C8=C9: 1.340
C6-C10: 1.493
C10-Cl11: 1.802
C1-H12: 1.062
C3-H13: 1.092
C3-H14: 1.088
C7-H15: 1.086
C8-H16: 1.079
C9-H17: 1.082
C9-H18: 1.080
C10-H19: 1.086
C10-H20: 1.085

angle: value (degrees)
C1-C2-C3: 178.0
C2-C3-C4: 111.9
C3-C4-O5: 119.7
C3-C4-C6: 117.5
O5-C4-C6: 122.8
C4-C6-C7: 122.5
C4-C6-C10: 118.0
C7-C6-C10: 119.4
C6-C7-C8: 128.0
C7-C8-C9: 120.9
C6-C10-Cl11: 110.9

C#CCC(=O)/C(=C\C=C)N(C)C:

bond: length (Å)
C1#C2: 1.205
C2-C3: 1.459
C3-C4: 1.529
C4=O5: 1.210
C4-C6: 1.499
C6=C7: 1.351
C7-C8: 1.450
C8=C9: 1.340
C6-N10: 1.401
N10-C11: 1.457
N10-C12: 1.447
C1-H13: 1.061
C3-H14: 1.090
C3-H15: 1.088
C7-H16: 1.083
C8-H17: 1.081
C9-H18: 1.079
C9-H19: 1.082
C11-H20: 1.089
C11-H21: 1.089
C11-H22: 1.097
C12-H23: 1.098
C12-H24: 1.088
C12-H25: 1.088

angle: value (degrees)
C1-C2-C3: 177.8
C2-C3-C4: 110.6
C3-C4-O5: 120.7
C3-C4-C6: 116.1
O5-C4-C6: 123.2
C4-C6-C7: 121.0
C4-C6-N10: 113.7
C7-C6-N10: 124.8
C6-C7-C8: 126.0
C7-C8-C9: 122.1
C6-N10-C11: 113.9
C6-N10-C12: 116.5
C11-N10-C12: 111.8